# Calculated effects of one substituent (gas phase, 298.15 K, from a machine-learned potential, ±3 kJ/mol)

## Bond dissociation enthalpy

substituent	molecule	product	bond dissociation enthalpy (kJ/mol)
dimethylamino	CN(C)c1ccc2ccc(S(C)(=O)=O)nc2c1	CN(C)c1[c]cc2ccc(S(C)(=O)=O)nc2c1 + [H]	465
tert-butyl	CC(C)(C)c1ccc2ccc(S(C)(=O)=O)nc2c1	CC(C)(C)c1[c]cc2ccc(S(C)(=O)=O)nc2c1 + [H]	467
carbamoyl	CS(=O)(=O)c1ccc2ccc(C(N)=O)cc2n1	CS(=O)(=O)c1ccc2c[c]c(C(N)=O)cc2n1 + [H]	470
isopropyl	CC(C)c1ccc2ccc(S(C)(=O)=O)nc2c1	CC(C)c1[c]cc2ccc(S(C)(=O)=O)nc2c1 + [H]	470
cyclopropyl	CS(=O)(=O)c1ccc2ccc(C3CC3)cc2n1	CS(=O)(=O)c1ccc2c[c]c(C3CC3)cc2n1 + [H]	471
vinyl	C=Cc1ccc2ccc(S(C)(=O)=O)nc2c1	C=Cc1[c]cc2ccc(S(C)(=O)=O)nc2c1 + [H]	471
ethyl	CCc1ccc2ccc(S(C)(=O)=O)nc2c1	CCc1[c]cc2ccc(S(C)(=O)=O)nc2c1 + [H]	473
methyl	Cc1ccc2ccc(S(C)(=O)=O)nc2c1	Cc1[c]cc2ccc(S(C)(=O)=O)nc2c1 + [H]	473
H	CS(=O)(=O)c1ccc2ccccc2n1	CS(=O)(=O)c1ccc2c[c]ccc2n1 + [H]	474
aminomethyl	CS(=O)(=O)c1ccc2ccc(CN)cc2n1	CS(=O)(=O)c1ccc2c[c]c(CN)cc2n1 + [H]	474
acetamido	CC(=O)Nc1ccc2ccc(S(C)(=O)=O)nc2c1	CC(=O)Nc1[c]cc2ccc(S(C)(=O)=O)nc2c1 + [H]	475
amino	CS(=O)(=O)c1ccc2ccc(N)cc2n1	CS(=O)(=O)c1ccc2c[c]c(N)cc2n1 + [H]	475
acetyl	CC(=O)c1ccc2ccc(S(C)(=O)=O)nc2c1	CC(=O)c1[c]cc2ccc(S(C)(=O)=O)nc2c1 + [H]	475
mercapto	CS(=O)(=O)c1ccc2ccc(S)cc2n1	CS(=O)(=O)c1ccc2c[c]c(S)cc2n1 + [H]	475
methylthio	CSc1ccc2ccc(S(C)(=O)=O)nc2c1	CSc1[c]cc2ccc(S(C)(=O)=O)nc2c1 + [H]	476
hydroxymethyl	CS(=O)(=O)c1ccc2ccc(CO)cc2n1	CS(=O)(=O)c1ccc2c[c]c(CO)cc2n1 + [H]	477
acetoxy	CC(=O)Oc1ccc2ccc(S(C)(=O)=O)nc2c1	CC(=O)Oc1[c]cc2ccc(S(C)(=O)=O)nc2c1 + [H]	478
ethynyl	C#Cc1ccc2ccc(S(C)(=O)=O)nc2c1	C#Cc1[c]cc2ccc(S(C)(=O)=O)nc2c1 + [H]	479
hydroxy	CS(=O)(=O)c1ccc2ccc(O)cc2n1	CS(=O)(=O)c1ccc2c[c]c(O)cc2n1 + [H]	479
bromo	CS(=O)(=O)c1ccc2ccc(Br)cc2n1	CS(=O)(=O)c1ccc2c[c]c(Br)cc2n1 + [H]	479
methoxycarbonyl	COC(=O)c1ccc2ccc(S(C)(=O)=O)nc2c1	COC(=O)c1[c]cc2ccc(S(C)(=O)=O)nc2c1 + [H]	480
trifluoromethyl	CS(=O)(=O)c1ccc2ccc(C(F)(F)F)cc2n1	CS(=O)(=O)c1ccc2c[c]c(C(F)(F)F)cc2n1 + [H]	480
methoxy	COc1ccc2ccc(S(C)(=O)=O)nc2c1	COc1[c]cc2ccc(S(C)(=O)=O)nc2c1 + [H]	480
carboxy	CS(=O)(=O)c1ccc2ccc(C(=O)O)cc2n1	CS(=O)(=O)c1ccc2c[c]c(C(=O)O)cc2n1 + [H]	481
methylsulfonyl	CS(=O)(=O)c1ccc2ccc(S(C)(=O)=O)nc2c1	CS(=O)(=O)c1[c]cc2ccc(S(C)(=O)=O)nc2c1 + [H]	481
chloro	CS(=O)(=O)c1ccc2ccc(Cl)cc2n1	CS(=O)(=O)c1ccc2c[c]c(Cl)cc2n1 + [H]	481
formyl	CS(=O)(=O)c1ccc2ccc(C=O)cc2n1	CS(=O)(=O)c1ccc2c[c]c(C=O)cc2n1 + [H]	481
cyano	CS(=O)(=O)c1ccc2ccc(C#N)cc2n1	CS(=O)(=O)c1ccc2c[c]c(C#N)cc2n1 + [H]	482
fluoro	CS(=O)(=O)c1ccc2ccc(F)cc2n1	CS(=O)(=O)c1ccc2c[c]c(F)cc2n1 + [H]	484
nitro	CS(=O)(=O)c1ccc2ccc([N+](=O)[O-])cc2n1	CS(=O)(=O)c1ccc2c[c]c([N+](=O)[O-])cc2n1 + [H]	486

substituent	molecule	product	bond dissociation enthalpy (kJ/mol)
dimethylamino	CCc1cccc(C(=O)NCN(C)C)c1	CCc1c[c]ccc1 + CN(C)CN[C]=O	421
aminomethyl	CCc1cccc(C(=O)NCCN)c1	CCc1c[c]ccc1 + NCCN[C]=O	422
cyclopropyl	CCc1cccc(C(=O)NCC2CC2)c1	CCc1c[c]ccc1 + O=[C]NCC1CC1	422
fluoro	CCc1cccc(C(=O)NCF)c1	CCc1c[c]ccc1 + O=[C]NCF	423
methoxy	CCc1cccc(C(=O)NCOC)c1	CCc1c[c]ccc1 + COCN[C]=O	423
ethyl	CCCNC(=O)c1cccc(CC)c1	CCCN[C]=O + CCc1c[c]ccc1	423
methyl	CCNC(=O)c1cccc(CC)c1	CCN[C]=O + CCc1c[c]ccc1	423
tert-butyl	CCc1cccc(C(=O)NCC(C)(C)C)c1	CCc1c[c]ccc1 + CC(C)(C)CN[C]=O	423
H	CCc1cccc(C(=O)NC)c1	CCc1c[c]ccc1 + CN[C]=O	423
vinyl	C=CCNC(=O)c1cccc(CC)c1	C=CCN[C]=O + CCc1c[c]ccc1	423
isopropyl	CCc1cccc(C(=O)NCC(C)C)c1	CCc1c[c]ccc1 + CC(C)CN[C]=O	423
amino	CCc1cccc(C(=O)NCN)c1	CCc1c[c]ccc1 + NCN[C]=O	424
phenyl	CCc1cccc(C(=O)NCc2ccccc2)c1	CCc1c[c]ccc1 + O=[C]NCc1ccccc1	425
methylthio	CCc1cccc(C(=O)NCSC)c1	CCc1c[c]ccc1 + CSCN[C]=O	425
ethynyl	C#CCNC(=O)c1cccc(CC)c1	C#CCN[C]=O + CCc1c[c]ccc1	425
acetoxy	CCc1cccc(C(=O)NCOC(C)=O)c1	CCc1c[c]ccc1 + CC(=O)OCN[C]=O	427
acetyl	CCc1cccc(C(=O)NCC(C)=O)c1	CCc1c[c]ccc1 + CC(=O)CN[C]=O	427
methoxycarbonyl	CCc1cccc(C(=O)NCC(=O)OC)c1	CCc1c[c]ccc1 + COC(=O)CN[C]=O	427
hydroxymethyl	CCc1cccc(C(=O)NCCO)c1	CCc1c[c]ccc1 + O=[C]NCCO	428
formyl	CCc1cccc(C(=O)NCC=O)c1	CCc1c[c]ccc1 + O=[C]NCC=O	428
carboxy	CCc1cccc(C(=O)NCC(=O)O)c1	CCc1c[c]ccc1 + O=[C]NCC(=O)O	428
chloro	CCc1cccc(C(=O)NCCl)c1	CCc1c[c]ccc1 + O=[C]NCCl	428
trifluoromethyl	CCc1cccc(C(=O)NCC(F)(F)F)c1	CCc1c[c]ccc1 + O=[C]NCC(F)(F)F	429
acetamido	CCc1cccc(C(=O)NCNC(C)=O)c1	CCc1c[c]ccc1 + CC(=O)NCN[C]=O	429
mercapto	CCc1cccc(C(=O)NCS)c1	CCc1c[c]ccc1 + O=[C]NCS	430
carbamoyl	CCc1cccc(C(=O)NCC(N)=O)c1	CCc1c[c]ccc1 + NC(=O)CN[C]=O	430
bromo	CCc1cccc(C(=O)NCBr)c1	CCc1c[c]ccc1 + O=[C]NCBr	430
cyano	CCc1cccc(C(=O)NCC#N)c1	CCc1c[c]ccc1 + N#CCN[C]=O	430
hydroxy	CCc1cccc(C(=O)NCO)c1	CCc1c[c]ccc1 + O=[C]NCO	431
methylsulfonyl	CCc1cccc(C(=O)NCS(C)(=O)=O)c1	CCc1c[c]ccc1 + CS(=O)(=O)CN[C]=O	433
nitro	CCc1cccc(C(=O)NC[N+](=O)[O-])c1	CCc1c[c]ccc1 + O=[C]NC[N+](=O)[O-]	436

## Exchange of bromine for chlorine with Cl

substituent	molecule	product	reaction enthalpy (kJ/mol)
H	CC(Br)C#N	CC(Cl)C#N + Br	10
4-fluorophenyl	N#CC(Br)Cc1ccc(F)cc1	N#CC(Cl)Cc1ccc(F)cc1 + Br	11
4-methoxyphenyl	COc1ccc(CC(Br)C#N)cc1	COc1ccc(CC(Cl)C#N)cc1 + Br	11
hydroxy	N#CC(Br)CO	N#CC(Cl)CO + Br	11
acetyl	CC(=O)CC(Br)C#N	CC(=O)CC(Cl)C#N + Br	11
nitro	N#CC(Br)C[N+](=O)[O-]	N#CC(Cl)C[N+](=O)[O-] + Br	11
mercapto	N#CC(Br)CS	N#CC(Cl)CS + Br	11
cyclopropyl	N#CC(Br)CC1CC1	N#CC(Cl)CC1CC1 + Br	11
fluoro	N#CC(Br)CF	N#CC(Cl)CF + Br	11